**Conformers, calculated (isolated molecules, atoms numbered as in the SMILES, hydrogens last, machine-learned potential, ±0.1 kcal/mol)**

**c1ccc(Cc2ccnc([C@@H]3CO3)n2)cc1**

conformer  shape                                                     ΔE (kcal/mol)
1          C3-C4-C5-C6 117°; C4-C5-C6-C7 -71°; N9-C10-C11-C12 -152°  0.00
2          C3-C4-C5-C6 82°; C4-C5-C6-C7 105°; N9-C10-C11-C12 -152°   0.05
3          C3-C4-C5-C6 114°; C4-C5-C6-C7 -63°; N9-C10-C11-C12 -152°  0.09
4          C3-C4-C5-C6 -99°; C4-C5-C6-C7 90°; N9-C10-C11-C12 -152°   0.10
5          C3-C4-C5-C6 -117°; C4-C5-C6-C7 70°; N9-C10-C11-C12 23°    0.35

**C=C[C@@H](S/C=C/F)c1ccco1**

conformer  shape                                                                     ΔE (kcal/mol)
1          C1-C2-C3-S4 -112°; C2-C3-S4-C5 -168°; C3-S4-C5-C6 120°; C2-C3-C8-C9 -96°  0.00
2          C1-C2-C3-S4 -125°; C2-C3-S4-C5 58°; C3-S4-C5-C6 125°; C2-C3-C8-C9 119°    0.44
3          C1-C2-C3-S4 -125°; C2-C3-S4-C5 -173°; C3-S4-C5-C6 120°; C2-C3-C8-C9 119°  0.53
4          C1-C2-C3-S4 114°; C2-C3-S4-C5 -178°; C3-S4-C5-C6 118°; C2-C3-C8-C9 -90°   0.53
5          C1-C2-C3-S4 111°; C2-C3-S4-C5 77°; C3-S4-C5-C6 108°; C2-C3-C8-C9 148°     1.05

**C=C[C@@H](S/C=C\F)c1ccco1**

conformer  shape                                                                    ΔE (kcal/mol)
1          C1-C2-C3-S4 -1°; C2-C3-S4-C5 71°; C3-S4-C5-C6 -157°; C2-C3-C8-C9 -22°    0.00
2          C1-C2-C3-S4 114°; C2-C3-S4-C5 -63°; C3-S4-C5-C6 -156°; C2-C3-C8-C9 126°  0.07
3          C1-C2-C3-S4 -129°; C2-C3-S4-C5 57°; C3-S4-C5-C6 179°; C2-C3-C8-C9 115°   0.20
4          C1-C2-C3-S4 107°; C2-C3-S4-C5 172°; C3-S4-C5-C6 160°; C2-C3-C8-C9 126°   0.32
5          C1-C2-C3-S4 117°; C2-C3-S4-C5 72°; C3-S4-C5-C6 -154°; C2-C3-C8-C9 -7°    0.33

**N#Cc1ccnc(Oc2ccccc2)n1**

conformer  shape                                ΔE (kcal/mol)
1          N6-C7-O8-C9 -178°; C7-O8-C9-C10 84°  0.00
2          N6-C7-O8-C9 -2°; C7-O8-C9-C10 103°   0.25